## Bond strengths, calculated (gas phase, 298.15 K, some bonds left out, machine-learned potential, ±1.8 kJ/mol)

### C=CC=NCC=C

bond: radicals formed | bond dissociation enthalpy (kJ/mol)
C-N: C=CC=[N] + allyl radical, [CH2]C=C | 257.5
C-H: C=C[CH]N=CC=C + hydrogen atom, [H] | 309.8
C-C: [CH2]N=CC=C + vinyl radical, [CH]=C | 346.5
C-H: C=C[C]=NCC=C + hydrogen atom, [H] | 410.5
C-C: vinyl radical, [CH]=C + [CH]=NCC=C | 435.8
C-H: C=[C]C=NCC=C + hydrogen atom, [H] | 443.0
C-H: C=[C]CN=CC=C + hydrogen atom, [H] | 455.0
C-H: [CH]=CCN=CC=C + hydrogen atom, [H] | 465.0
C-H: [CH]=CC=NCC=C + hydrogen atom, [H] | 467.6

### C=CC=NCO

C-H: C=CC=N[CH]O + hydrogen atom, [H] | 296.2
C-N: C=CC=[N] + [CH2]O | 318.2
C-O: [CH2]N=CC=C + hydroxyl radical, [OH] | 332.3
C-H: C=C[C]=NCO + hydrogen atom, [H] | 412.2
O-H: C=CC=NC[O] + hydrogen atom, [H] | 435.0
C-C: vinyl radical, [CH]=C + [CH]=NCO | 437.8
C-H: C=[C]C=NCO + hydrogen atom, [H] | 468.1
C-H: [CH]=CC=NCO + hydrogen atom, [H] | 470.8

### C=CC=NCc1ccccc1

C-N: C=CC=[N] + benzyl radical, [CH2]c1ccccc1 | 266.9
C-H: C=CC=N[CH]c1ccccc1 + hydrogen atom, [H] | 305.5
C-C: [CH2]N=CC=C + phenyl radical, [c]1ccccc1 | 354.9
C-H: C=C[C]=NCc1ccccc1 + hydrogen atom, [H] | 411.7
C-C: vinyl radical, [CH]=C + [CH]=NCc1ccccc1 | 437.1
C-H: C=[C]C=NCc1ccccc1 + hydrogen atom, [H] | 441.8
C-H: C=CC=NCc1c[c]ccc1 + hydrogen atom, [H] | 470.4
C-H: [CH]=CC=NCc1ccccc1 + hydrogen atom, [H] | 470.5
C-H: C=CC=NCc1[c]cccc1 + hydrogen atom, [H] | 470.6
C-H: C=CC=NCc1cc[c]cc1 + hydrogen atom, [H] | 472.0

### C=CC=NCl

Cl-N: C=CC=[N] + chlorine atom, [Cl] | 233.0
C-H: C=[C]C=NCl + hydrogen atom, [H] | 434.0
C-H: [CH]=CC=NCl + hydrogen atom, [H] | 469.1

### C=CC=NF

F-N: C=CC=[N] + fluorine atom, [F] | 287.1
C-H: C=[C]C=NF + hydrogen atom, [H] | 437.5
C-H: [CH]=CC=NF + hydrogen atom, [H] | 470.2

### C=CC=NOC(F)(F)F

N-O: C=CC=[N] + [O]C(F)(F)F | 267.7
C-O: C=CC=N[O] + F[C](F)F | 333.5
C-H: C=[C]C=NOC(F)(F)F + hydrogen atom, [H] | 435.2
C-H: [CH]=CC=NOC(F)(F)F + hydrogen atom, [H] | 469.6
C-C: vinyl radical, [CH]=C + [CH]=NOC(F)(F)F | 471.8
C-F: C=CC=NO[C](F)F + fluorine atom, [F] | 537.6

### C=CC=NOc1ccccc1

N-O: C=CC=[N] + phenoxy radical, [O]c1ccccc1 | 147.1
C-O: C=CC=N[O] + phenyl radical, [c]1ccccc1 | 332.8
C-H: C=[C]C=NOc1ccccc1 + hydrogen atom, [H] | 429.0
C-C: vinyl radical, [CH]=C + [CH]=NOc1ccccc1 | 468.9
C-H: [CH]=CC=NOc1ccccc1 + hydrogen atom, [H] | 469.0
C-H: C=CC=NOc1c[c]ccc1 + hydrogen atom, [H] | 470.3
C-H: C=CC=NOc1cc[c]cc1 + hydrogen atom, [H] | 475.2
C-H: C=CC=NOc1[c]cccc1 + hydrogen atom, [H] | 477.7

### C=CC=NS

N-S: C=CC=[N] + sulfanyl radical, [SH] | 245.0
S-H: C=CC=N[S] + hydrogen atom, [H] | 316.7
C-H: C=C[C]=NS + hydrogen atom, [H] | 409.0
C-H: C=[C]C=NS + hydrogen atom, [H] | 419.0
C-C: vinyl radical, [CH]=C + [CH]=NS | 443.5
C-H: [CH]=CC=NS + hydrogen atom, [H] | 468.4